**Molecules in contact (computed, isolated molecules, best geometry found, against the relaxed molecules far apart, from a machine-learned potential, ±0.1 kcal/mol)**

| pair | binding energy (kcal/mol) | closest contact |
| --- | --- | --- |
| O/N=C(/F)CCl with FC(F)F | 4.7 | H···F 2.07 Å |
| C=CC[C@@H](N)O with CS | 1.0 | H···S 2.80 Å |